**Computed enthalpies of isomers of C11H15F3O2 (gas phase, 298.15 K, ±1.1 kJ/mol)**

isomer: enthalpy above the lowest of these (kJ/mol)
C=C[C@H](CC(C)=O)C[C@H](C=C)OC(F)(F)F: 0.5
C=C[C@H](CC(C)=O)C[C@@H](C=C)OC(F)(F)F: 0.0